Calculated positions (Å) and forces (eV/Å, ±0.009), one bond to hydrogen stretched or pressed. Atoms in the order of the SMILES, hydrogens last

| molecule | bond | relaxed length (Å) | length (Å) | force on H, away from its neighbour (eV/Å) | energy above the relaxed shape (eV) |
| --- | --- | --- | --- | --- | --- |
| CN(C)COC(=N)CF | C3–H13 | 1.088 | 1.002 | 3.693 | 0.146 |
| C[Si](C)(C)[C@H](Cl)Cc1ccc([N+](=O)[O-])cc1 | C4–H25 | 1.091 | 1.310 | -3.939 | 0.529 |
| CC(=O)N[C@H](O)/C=C/c1ccc(C(F)(F)F)cc1 | C17–H29 | 1.080 | 0.995 | 3.863 | 0.152 |
| C=CC[C@H]1C[C@H]1/C=C\C | C9–H22 | 1.087 | 1.304 | -4.026 | 0.534 |

CN(C)COC(=N)CF:

20
positions, forces
C 0.752 1.602 1.629 0.012 -0.008 -0.011
N 0.258 1.748 0.271 0.036 0.004 0.091
C -1.152 2.097 0.235 0.983 -0.395 3.321
C 0.599 0.674 -0.575 -0.018 0.026 -0.024
O -0.052 -0.557 -0.122 -0.002 -0.043 -0.010
C 0.201 -1.642 -0.862 -0.006 0.038 0.022
N 0.947 -1.628 -1.883 0.008 -0.013 -0.013
C -0.528 -2.825 -0.284 -0.014 0.014 0.005
F -0.272 -3.949 -1.037 -0.002 -0.015 -0.006
H 0.235 0.811 2.185 -0.004 0.003 -0.002
H 0.615 2.542 2.160 -0.001 0.002 0.003
H 1.815 1.372 1.605 0.010 -0.005 0.002
H -1.442 2.214 -0.717 -1.057 0.421 -3.513
H -1.787 1.338 0.705 0.016 -0.003 0.068
H -1.298 3.041 0.758 0.015 -0.022 0.057
H 1.672 0.497 -0.566 0.005 0.002 0.000
H 0.267 0.862 -1.594 0.004 -0.007 0.006
H 0.989 -2.562 -2.278 0.002 0.004 -0.002
H -0.196 -3.005 0.737 0.001 0.001 0.005
H -1.601 -2.638 -0.287 0.009 -0.005 0.001

C[Si](C)(C)[C@H](Cl)Cc1ccc([N+](=O)[O-])cc1:

32
positions, forces
C 3.466 -0.726 0.991 -0.009 -0.048 -0.006
Si 1.804 -1.289 1.619 -0.200 0.023 0.055
C 1.377 -0.422 3.219 0.002 -0.011 -0.011
C 1.758 -3.135 1.856 -3.094 -0.972 0.974
C 0.474 -0.810 0.353 0.016 0.011 -0.010
Cl 0.785 -1.731 -1.170 0.009 -0.002 0.000
C 0.398 0.685 0.042 -0.014 -0.010 0.018
C -0.762 1.049 -0.841 -0.040 0.000 0.014
C -0.596 1.218 -2.215 0.038 -0.008 -0.016
C -1.678 1.510 -3.034 -0.032 -0.002 0.006
C -2.931 1.631 -2.455 0.007 0.007 -0.029
N -4.083 1.937 -3.312 0.043 -0.015 -0.016
O -3.878 2.076 -4.509 -0.006 0.005 0.010
O -5.177 2.031 -2.777 -0.029 0.010 0.008
C -3.135 1.474 -1.093 -0.008 -0.010 0.039
C -2.041 1.182 -0.293 0.033 0.006 -0.036
H 3.693 -1.183 0.028 0.005 0.007 0.000
H 4.251 -1.009 1.693 0.024 -0.005 0.005
H 3.506 0.358 0.872 -0.016 0.000 0.002
H 2.060 -0.735 4.011 0.002 0.004 0.008
H 1.451 0.662 3.131 0.004 0.004 -0.002
H 0.364 -0.667 3.545 0.014 -0.002 -0.007
H 2.470 -3.441 2.623 -0.165 -0.083 0.082
H 2.008 -3.654 0.932 -0.178 -0.094 0.024
H 0.568 -3.532 2.232 3.586 1.179 -1.126
H -0.503 -1.158 0.693 0.000 -0.007 0.009
H 0.302 1.214 0.995 0.001 0.001 0.001
H 1.334 1.004 -0.416 0.018 0.009 -0.009
H 0.388 1.110 -2.650 -0.020 0.004 0.015
H -1.567 1.639 -4.099 0.001 0.002 0.002
H -4.127 1.583 -0.684 0.014 0.001 -0.012
H -2.180 1.061 0.773 -0.004 -0.003 0.011

CC(=O)N[C@H](O)/C=C/c1ccc(C(F)(F)F)cc1:

30
positions, forces
C -0.197 4.859 -2.539 -0.019 -0.014 0.000
C -0.037 4.399 -1.115 0.011 -0.038 0.025
O -0.060 5.177 -0.170 -0.002 0.009 -0.010
N 0.137 3.069 -0.918 0.001 0.013 -0.014
C 0.333 2.564 0.434 -0.006 0.013 0.004
O 1.456 3.150 1.037 0.007 -0.002 0.002
C 0.549 1.088 0.388 -0.022 0.014 -0.005
C -0.384 0.210 0.765 0.011 -0.013 -0.002
C -0.260 -1.253 0.730 -0.040 0.045 0.018
C 0.961 -1.903 0.537 0.027 -0.009 -0.007
C 1.030 -3.288 0.497 0.009 -0.016 -0.004
C -0.128 -4.042 0.658 0.061 0.034 -0.013
C -0.082 -5.539 0.581 -0.008 0.000 -0.027
F -0.526 -5.985 -0.605 0.013 0.011 0.024
F 1.156 -6.016 0.738 -0.008 0.002 0.002
F -0.853 -6.108 1.515 0.000 0.015 -0.005
C -1.351 -3.414 0.861 3.078 2.045 -0.446
C -1.410 -2.028 0.901 0.091 -0.030 -0.028
H -0.177 4.040 -3.254 -0.001 0.012 0.009
H 0.601 5.560 -2.768 0.012 0.013 -0.006
H -1.142 5.390 -2.623 0.005 -0.001 -0.005
H 0.258 2.453 -1.701 -0.004 0.003 0.001
H -0.568 2.806 1.004 -0.001 0.002 0.000
H 1.266 4.097 1.062 -0.002 -0.005 -0.001
H 1.518 0.775 0.018 0.019 -0.007 -0.001
H -1.336 0.590 1.120 0.001 -0.001 -0.002
H 1.871 -1.328 0.435 -0.007 -0.006 -0.001
H 1.979 -3.781 0.353 0.000 0.004 0.005
H -2.176 -3.957 0.984 -3.207 -2.099 0.481
H -2.361 -1.538 1.063 -0.021 0.008 0.008

C=CC[C@H]1C[C@H]1/C=C\C:

23
positions, forces
C -0.415 -2.394 2.517 -0.013 0.025 -0.032
C -0.370 -1.319 1.732 0.016 -0.016 0.034
C -1.447 -0.931 0.766 -0.020 0.019 0.023
C -0.943 -0.922 -0.656 -0.005 0.004 -0.032
C -1.550 -0.022 -1.685 0.017 -0.009 0.004
C -0.144 0.250 -1.198 -0.048 0.003 0.005
C 0.109 1.440 -0.364 -0.008 -0.017 -0.019
C 1.276 2.077 -0.219 -0.016 -0.219 -0.159
C 2.583 1.715 -0.852 -0.284 -2.729 -1.977
H -1.270 -3.058 2.509 -0.001 -0.002 0.000
H 0.397 -2.638 3.187 0.010 -0.001 0.013
H 0.502 -0.673 1.756 -0.007 -0.004 -0.008
H -2.288 -1.623 0.854 0.009 -0.006 -0.002
H -1.828 0.061 1.022 0.005 -0.017 -0.007
H -0.608 -1.889 -1.009 -0.003 0.006 0.006
H -2.315 0.664 -1.349 -0.011 0.004 0.009
H -1.678 -0.391 -2.691 0.001 0.006 -0.002
H 0.645 -0.021 -1.884 -0.035 -0.002 0.013
H -0.745 1.838 0.171 -0.002 0.002 0.005
H 1.288 2.950 0.423 0.051 0.027 0.005
H 3.332 1.506 -0.087 -0.007 -0.173 -0.101
H 2.491 0.665 -1.619 0.367 3.243 2.359
H 2.964 2.541 -1.452 -0.017 -0.141 -0.137